**Effects of one substituent (computed, isolated molecules, 298.15 K, ±0.5 kcal/mol)**

Bond dissociation enthalpy

| substituent | molecule | product | bond dissociation enthalpy (kcal/mol) |
| --- | --- | --- | --- |
| H | COCOCC(=O)O | [CH2]OC + [O]CC(=O)O | 90.1 |
| 2-oxopropyl | CC(=O)CCOCOCC(=O)O | [CH2]OCCC(C)=O + [O]CC(=O)O | 90.2 |
| dimethylphosphino | CP(C)COCOCC(=O)O | [CH2]OCP(C)C + [O]CC(=O)O | 90.4 |
| trimethylsilyl | C[Si](C)(C)COCOCC(=O)O | [CH2]OC[Si](C)(C)C + [O]CC(=O)O | 90.5 |
| carboxymethyl | O=C(O)CCOCOCC(=O)O | [CH2]OCCC(=O)O + [O]CC(=O)O | 90.9 |
| 2-furyl | O=C(O)COCOCc1ccco1 | [O]CC(=O)O + [CH2]OCc1ccco1 | 90.9 |

| substituent | molecule | product | bond dissociation enthalpy (kcal/mol) |
| --- | --- | --- | --- |
| isopropyl | CC(=O)Nc1cc(C(C)C)[nH]n1 | CC(=O)Nc1[c]c(C(C)C)[nH]n1 + [H] | 121.5 |
| cyclopropyl | CC(=O)Nc1cc(C2CC2)[nH]n1 | CC(=O)Nc1[c]c(C2CC2)[nH]n1 + [H] | 121.5 |
| benzyl | CC(=O)Nc1cc(Cc2ccccc2)[nH]n1 | CC(=O)Nc1[c]c(Cc2ccccc2)[nH]n1 + [H] | 121.7 |
| aminomethyl | CC(=O)Nc1cc(CN)[nH]n1 | CC(=O)Nc1[c]c(CN)[nH]n1 + [H] | 121.7 |
| methyl | CC(=O)Nc1cc(C)[nH]n1 | CC(=O)Nc1[c]c(C)[nH]n1 + [H] | 121.8 |
| amino | CC(=O)Nc1cc(N)[nH]n1 | CC(=O)Nc1[c]c(N)[nH]n1 + [H] | 121.9 |
| methoxy | COc1cc(NC(C)=O)n[nH]1 | COc1[c]c(NC(C)=O)n[nH]1 + [H] | 121.9 |
| mercapto | CC(=O)Nc1cc(S)[nH]n1 | CC(=O)Nc1[c]c(S)[nH]n1 + [H] | 122.3 |
| methoxycarbonyl | COC(=O)c1cc(NC(C)=O)n[nH]1 | COC(=O)c1[c]c(NC(C)=O)n[nH]1 + [H] | 122.6 |
| carboxy | CC(=O)Nc1cc(C(=O)O)[nH]n1 | CC(=O)Nc1[c]c(C(=O)O)[nH]n1 + [H] | 122.7 |
| bromo | CC(=O)Nc1cc(Br)[nH]n1 | CC(=O)Nc1[c]c(Br)[nH]n1 + [H] | 122.7 |
| fluoro | CC(=O)Nc1cc(F)[nH]n1 | CC(=O)Nc1[c]c(F)[nH]n1 + [H] | 123.0 |

Hydrolysis of the C(=O)-N bond with O

| substituent | molecule | product | reaction enthalpy (kcal/mol) |
| --- | --- | --- | --- |
| amino | COCNC(=O)OCN | COCN + NCOC(=O)O | 6.7 |
| aminomethyl | COCNC(=O)OCCN | COCN + NCCOC(=O)O | 6.8 |
| benzyl | COCNC(=O)OCCc1ccccc1 | COCN + O=C(O)OCCc1ccccc1 | 7.3 |
| vinyl | C=CCOC(=O)NCOC | C=CCOC(=O)O + COCN | 7.4 |
| ethynyl | C#CCOC(=O)NCOC | C#CCOC(=O)O + COCN | 7.7 |
| fluoro | COCNC(=O)OCF | COCN + O=C(O)OCF | 8.1 |
| trifluoromethyl | COCNC(=O)OCC(F)(F)F | COCN + O=C(O)OCC(F)(F)F | 8.3 |
| chloro | COCNC(=O)OCCl | COCN + O=C(O)OCCl | 8.5 |
| cyano | COCNC(=O)OCC#N | COCN + N#CCOC(=O)O | 8.6 |
| formyl | COCNC(=O)OCC=O | COCN + O=CCOC(=O)O | 8.7 |
| acetyl | COCNC(=O)OCC(C)=O | CC(=O)COC(=O)O + COCN | 8.8 |
| nitro | COCNC(=O)OC[N+](=O)[O-] | COCN + O=C(O)OC[N+](=O)[O-] | 9.6 |